Geometry and vibrations (calculated, isolated molecules, Å, at the energy minimum)

CC(=O)NCBN, C3H9BN2O:

16
CC(=O)NCBN
C 1.943 0.574 -1.526
C 0.781 0.808 -0.590
O -0.016 1.715 -0.766
N 0.666 -0.062 0.443
C -0.367 0.100 1.461
B -1.777 -0.516 1.105
N -1.984 -1.152 -0.107
H 2.633 -0.191 -1.176
H 1.554 0.282 -2.500
H 2.476 1.513 -1.652
H 1.388 -0.744 0.579
H 0.006 -0.328 2.394
H -0.491 1.170 1.647
H -2.672 -0.449 1.891
H -1.272 -1.191 -0.815
H -2.869 -1.531 -0.389

Harmonic vibrations (cm^-1): 31, 58, 92, 95, 236, 271, 401, 403, 482, 544, 590, 624, 670, 787, 817, 910, 924, 982, 1012, 1059, 1113, 1157, 1265, 1301, 1341, 1402, 1406, 1440, 1479, 1495, 1552, 1644, 1741, 2618, 3036, 3055, 3085, 3136, 3149, 3596, 3668, 3706
Zero-point energy: 83.5 kcal/mol
Entropy at 298.15 K (vibrations below 60 cm^-1 counted as 60): 387.3 J/(mol K)
Rotational constants (GHz): 4.726, 1.603, 1.532

COC[C@@H]1CC[C@@H]([SiH3])C1=O, C7H14O2Si:

24
COC[C@@H]1CC[C@@H]([SiH3])C1=O
C -2.906 0.331 -1.729
O -1.676 0.054 -1.098
C -0.681 0.983 -1.474
C 0.571 0.696 -0.668
C 1.066 -0.751 -0.753
C 0.476 -1.463 0.477
C 0.435 -0.379 1.568
Si 2.017 -0.313 2.589
C 0.261 0.917 0.814
O -0.077 1.978 1.286
H -3.285 1.313 -1.435
H -2.803 0.305 -2.818
H -3.611 -0.435 -1.419
H -1.018 2.005 -1.266
H -0.473 0.895 -2.547
H 1.328 1.420 -0.972
H 0.766 -1.236 -1.681
H 2.155 -0.768 -0.705
H -0.536 -1.795 0.254
H 1.064 -2.336 0.760
H -0.389 -0.490 2.275
H 1.947 0.769 3.585
H 2.195 -1.615 3.262
H 3.173 -0.085 1.695

Harmonic vibrations (cm^-1): 42, 64, 105, 112, 121, 153, 180, 225, 258, 289, 337, 454, 501, 542, 591, 627, 659, 706, 795, 815, 854, 899, 934, 944, 963, 965, 984, 998, 1049, 1068, 1094, 1133, 1160, 1173, 1188, 1198, 1221, 1237, 1253, 1270, 1321, 1332, 1351, 1360, 1414, 1480, 1494, 1500, 1510, 1512, 1526, 1778, 2242, 2252, 2276, 2984, 3000, 3031, 3053, 3058, 3059, 3075, 3078, 3104, 3119, 3141
Zero-point energy: 124.7 kcal/mol
Entropy at 298.15 K (vibrations below 60 cm^-1 counted as 60): 446.4 J/(mol K)
Rotational constants (GHz): 2.204, 0.691, 0.630

COc1ccc(/C(C)=C/Cc2ccccc2)cc1, C17H18O:

36
COc1ccc(/C(C)=C/Cc2ccccc2)cc1
C 2.855 5.615 0.528
O 2.780 4.349 1.150
C 1.956 3.432 0.577
C 1.196 3.657 -0.565
C 0.383 2.639 -1.062
C 0.295 1.397 -0.439
C -0.597 0.334 -0.962
C -0.785 0.297 -2.453
C -1.200 -0.511 -0.109
C -2.101 -1.663 -0.437
C -1.628 -2.949 0.201
C -2.502 -3.752 0.930
C -2.066 -4.940 1.509
C -0.743 -5.340 1.365
C 0.139 -4.545 0.639
C -0.301 -3.359 0.064
C 1.090 1.188 0.698
C 1.903 2.185 1.202
H 3.246 5.533 -0.488
H 3.535 6.206 1.131
H 1.878 6.101 0.501
H 1.221 4.608 -1.075
H -0.203 2.839 -1.949
H -1.393 1.139 -2.789
H 0.176 0.372 -2.961
H -1.279 -0.611 -2.785
H -1.030 -0.362 0.952
H -2.182 -1.803 -1.514
H -3.110 -1.449 -0.075
H -3.533 -3.444 1.048
H -2.758 -5.550 2.073
H -0.402 -6.262 1.813
H 1.170 -4.849 0.522
H 0.391 -2.738 -0.492
H 1.082 0.221 1.181
H 2.520 2.016 2.073

Harmonic vibrations (cm^-1): 16, 16, 31, 44, 70, 108, 126, 159, 202, 213, 244, 268, 278, 314, 336, 375, 411, 423, 444, 473, 504, 508, 557, 569, 593, 628, 646, 709, 711, 737, 754, 812, 820, 823, 846, 860, 883, 922, 936, 949, 973, 981, 988, 1005, 1019, 1028, 1050, 1058, 1078, 1089, 1100, 1126, 1134, 1172, 1183, 1198, 1201, 1210, 1213, 1225, 1280, 1288, 1321, 1328, 1339, 1339, 1364, 1384, 1418, 1451, 1476, 1480, 1488, 1494, 1502, 1506, 1518, 1532, 1554, 1620, 1632, 1653, 1661, 1703, 3021, 3034, 3038, 3088, 3089, 3096, 3144, 3146, 3158, 3169, 3171, 3185, 3186, 3189, 3194, 3206, 3206, 3220
Zero-point energy: 190.4 kcal/mol
Entropy at 298.15 K (vibrations below 60 cm^-1 counted as 60): 547.6 J/(mol K)
Rotational constants (GHz): 1.080, 0.152, 0.141

NS(=O)(=O)[C@@](O)(F)[C@@H](F)C1CCOCC1, C7H13F2NO4S:

28
NS(=O)(=O)[C@@](O)(F)[C@@H](F)C1CCOCC1
N 2.945 -0.674 2.793
S 1.540 -0.856 2.035
O 0.495 -1.039 2.987
O 1.745 -1.753 0.948
C 1.252 0.800 1.321
O 1.491 1.705 2.318
F 2.165 0.967 0.316
C -0.178 0.924 0.790
F -0.299 2.271 0.430
C -0.616 0.030 -0.353
C 0.153 0.222 -1.660
C -0.466 -0.638 -2.750
O -1.840 -0.358 -2.941
C -2.574 -0.630 -1.764
C -2.111 0.237 -0.606
H 2.910 -0.502 3.783
H 3.714 -1.204 2.424
H 1.062 2.532 2.066
H -0.836 0.768 1.647
H -0.467 -1.000 -0.012
H 0.111 1.270 -1.960
H 1.198 -0.057 -1.542
H -0.342 -1.700 -2.498
H 0.018 -0.455 -3.707
H -2.465 -1.691 -1.501
H -3.619 -0.442 -2.001
H -2.686 -0.012 0.288
H -2.300 1.284 -0.850

Harmonic vibrations (cm^-1): 20, 47, 69, 114, 132, 142, 172, 199, 228, 236, 260, 269, 305, 308, 312, 352, 384, 408, 418, 451, 472, 482, 511, 550, 606, 635, 736, 808, 826, 831, 882, 907, 941, 966, 1007, 1013, 1031, 1045, 1049, 1109, 1138, 1150, 1163, 1194, 1202, 1207, 1242, 1279, 1301, 1315, 1326, 1353, 1368, 1378, 1389, 1392, 1409, 1424, 1428, 1431, 1480, 1494, 1503, 1514, 1573, 2976, 2980, 3035, 3036, 3060, 3083, 3093, 3110, 3113, 3126, 3588, 3724, 3777
Zero-point energy: 138.1 kcal/mol
Entropy at 298.15 K (vibrations below 60 cm^-1 counted as 60): 515.1 J/(mol K)
Rotational constants (GHz): 0.994, 0.350, 0.324

NS(=O)(=O)[C@@](O)(F)[C@H](F)C1CCOCC1, C7H13F2NO4S:

28
NS(=O)(=O)[C@@](O)(F)[C@H](F)C1CCOCC1
N -2.721 -1.098 2.787
S -2.947 0.150 1.785
O -3.324 1.279 2.578
O -3.731 -0.303 0.689
C -1.297 0.638 1.127
O -1.362 1.934 0.728
F -0.440 0.493 2.199
C -0.862 -0.237 -0.037
F -0.774 -1.536 0.461
C 0.435 0.165 -0.713
C 1.674 0.082 0.176
C 2.917 0.390 -0.643
O 3.052 -0.475 -1.754
C 1.955 -0.335 -2.636
C 0.646 -0.699 -1.958
H -2.162 -0.859 3.594
H -2.397 -1.924 2.304
H -1.914 2.412 1.364
H -1.678 -0.227 -0.760
H 0.298 1.203 -1.032
H 1.760 -0.922 0.594
H 1.611 0.786 1.005
H 2.883 1.431 -0.994
H 3.817 0.262 -0.046
H 1.910 0.699 -3.004
H 2.155 -0.991 -3.481
H 0.675 -1.751 -1.671
H -0.180 -0.564 -2.661

Harmonic vibrations (cm^-1): 35, 58, 81, 84, 133, 172, 210, 232, 238, 259, 266, 272, 312, 332, 364, 383, 437, 454, 457, 475, 530, 533, 551, 586, 641, 674, 721, 805, 818, 828, 878, 898, 939, 959, 1001, 1011, 1031, 1048, 1103, 1120, 1136, 1150, 1167, 1188, 1201, 1204, 1255, 1279, 1299, 1307, 1325, 1350, 1362, 1372, 1389, 1396, 1418, 1426, 1428, 1461, 1481, 1495, 1504, 1514, 1602, 2974, 2977, 3033, 3038, 3058, 3092, 3094, 3111, 3113, 3116, 3531, 3645, 3709
Zero-point energy: 138.9 kcal/mol
Entropy at 298.15 K (vibrations below 60 cm^-1 counted as 60): 504.1 J/(mol K)
Rotational constants (GHz): 1.340, 0.292, 0.281

C=C[C@@H](C=O)Cc1ccccc1, C11H12O:

24
C=C[C@@H](C=O)Cc1ccccc1
C -1.068 -3.246 1.871
C -0.970 -1.922 1.985
C -0.800 -0.977 0.826
C -2.107 -0.216 0.701
O -2.278 0.911 1.096
C 0.397 -0.043 1.024
C 0.744 0.729 -0.222
C 1.511 0.129 -1.222
C 1.827 0.817 -2.388
C 1.378 2.121 -2.568
C 0.613 2.728 -1.578
C 0.297 2.035 -0.414
H -1.018 -3.733 0.906
H -1.193 -3.874 2.741
H -1.025 -1.458 2.964
H -0.677 -1.567 -0.087
H -2.940 -0.791 0.260
H 1.252 -0.651 1.325
H 0.174 0.642 1.841
H 1.873 -0.882 -1.080
H 2.428 0.340 -3.149
H 1.627 2.661 -3.471
H 0.263 3.741 -1.711
H -0.308 2.504 0.350

Harmonic vibrations (cm^-1): 30, 58, 78, 88, 105, 201, 252, 266, 343, 356, 403, 412, 500, 589, 629, 652, 690, 712, 759, 829, 852, 861, 919, 934, 946, 978, 989, 1004, 1006, 1019, 1023, 1051, 1094, 1119, 1152, 1172, 1200, 1205, 1234, 1262, 1320, 1331, 1343, 1359, 1379, 1416, 1457, 1486, 1490, 1533, 1632, 1654, 1684, 1776, 2934, 3040, 3052, 3105, 3143, 3152, 3164, 3181, 3190, 3199, 3207, 3240
Zero-point energy: 125.0 kcal/mol
Entropy at 298.15 K (vibrations below 60 cm^-1 counted as 60): 445.4 J/(mol K)
Rotational constants (GHz): 1.896, 0.550, 0.463